**Tautomers, calculated (isolated molecules, 298.15 K, ±0.03 eV)**

tautomer A	tautomer B	ΔH (A to B) (eV)	ΔG (A to B) (eV)
Cc1ccc(C=C(S)OCC(C)C)cc1	Cc1ccc(CC(=S)OCC(C)C)cc1	-0.607	-0.572